# Effects of one substituent, calculated (isolated molecules, 298.15 K, ±0.5 kcal/mol)

## Bond dissociation enthalpy

substituent	molecule	product	bond dissociation enthalpy (kcal/mol)
ethynyl	C#CC(c1ccccc1)c1ccco1	C#C[CH]c1ccco1 + [c]1ccccc1	77.4
cyclopropyl	c1ccc(C(c2ccco2)C2CC2)cc1	[c]1ccccc1 + [CH](c1ccco1)C1CC1	85.7
allyl	C=CCC(c1ccccc1)c1ccco1	C=CC[CH]c1ccco1 + [c]1ccccc1	86.8
isopropyl	CC(C)C(c1ccccc1)c1ccco1	CC(C)[CH]c1ccco1 + [c]1ccccc1	87.4
H	c1ccc(Cc2ccco2)cc1	[c]1ccccc1 + [CH2]c1ccco1	87.6
difluoromethyl	FC(F)C(c1ccccc1)c1ccco1	FC(F)[CH]c1ccco1 + [c]1ccccc1	87.9
carboxymethyl	O=C(O)CC(c1ccccc1)c1ccco1	O=C(O)C[CH]c1ccco1 + [c]1ccccc1	88.1

substituent	molecule	product	bond dissociation enthalpy (kcal/mol)
H	CC(=O)CC(=O)OO	CC(=O)[CH]C(=O)OO + [H]	92.4
methoxycarbonyl	COC(=O)CC(=O)CC(=O)OO	COC(=O)CC(=O)[CH]C(=O)OO + [H]	92.6
acetyl	CC(=O)CC(=O)CC(=O)OO	CC(=O)CC(=O)[CH]C(=O)OO + [H]	92.6
hydroxymethyl	O=C(CCO)CC(=O)OO	O=C([CH]C(=O)OO)CCO + [H]	92.8
carbamoyl	NC(=O)CC(=O)CC(=O)OO	NC(=O)CC(=O)[CH]C(=O)OO + [H]	92.9
isopropyl	CC(C)CC(=O)CC(=O)OO	CC(C)CC(=O)[CH]C(=O)OO + [H]	93.0
methylsulfonyl	CS(=O)(=O)CC(=O)CC(=O)OO	CS(=O)(=O)CC(=O)[CH]C(=O)OO + [H]	93.5
cyano	N#CCC(=O)CC(=O)OO	N#CCC(=O)[CH]C(=O)OO + [H]	93.9

## Proton affinity

substituent	molecule	product	proton affinity (kcal/mol)
nitro	CC(C)c1nccc([N+](=O)[O-])n1	CC(C)c1nccc([N+](=O)[O-])[nH+]1	207.1
cyano	CC(C)c1nccc(C#N)n1	CC(C)c1nccc(C#N)[nH+]1	207.5
fluoro	CC(C)c1nccc(F)n1	CC(C)c1nccc(F)[nH+]1	209.5
trifluoromethyl	CC(C)c1nccc(C(F)(F)F)n1	CC(C)c1nccc(C(F)(F)F)[nH+]1	210.4
chloro	CC(C)c1nccc(Cl)n1	CC(C)c1nccc(Cl)[nH+]1	213.9
methylsulfonyl	CC(C)c1nccc(S(C)(=O)=O)n1	CC(C)c1nccc(S(C)(=O)=O)[nH+]1	214.0
bromo	CC(C)c1nccc(Br)n1	CC(C)c1nccc(Br)[nH+]1	214.8
hydroxy	CC(C)c1nccc(O)n1	CC(C)c1nccc(O)[nH+]1	216.0
formyl	CC(C)c1nccc(C=O)n1	CC(C)c1nccc(C=O)[nH+]1	216.5
carboxy	CC(C)c1nccc(C(=O)O)n1	CC(C)c1nccc(C(=O)O)[nH+]1	217.0
mercapto	CC(C)c1nccc(S)n1	CC(C)c1nccc(S)[nH+]1	218.2
carbamoyl	CC(C)c1nccc(C(N)=O)n1	CC(C)c1nccc(C(N)=O)[nH+]1	218.3
acetyl	CC(=O)c1ccnc(C(C)C)n1	CC(=O)c1ccnc(C(C)C)[nH+]1	220.6
methoxy	COc1ccnc(C(C)C)n1	COc1ccnc(C(C)C)[nH+]1	221.0
ethynyl	C#Cc1ccnc(C(C)C)n1	C#Cc1ccnc(C(C)C)[nH+]1	221.0
methylthio	CSc1ccnc(C(C)C)n1	CSc1ccnc(C(C)C)[nH+]1	222.2
acetoxy	CC(=O)Oc1ccnc(C(C)C)n1	CC(=O)Oc1ccnc(C(C)C)[nH+]1	223.0
vinyl	C=Cc1ccnc(C(C)C)n1	C=Cc1ccnc(C(C)C)[nH+]1	223.1
methoxycarbonyl	COC(=O)c1ccnc(C(C)C)n1	COC(=O)c1ccnc(C(C)C)[nH+]1	224.1
amino	CC(C)c1nccc(N)n1	CC(C)c1nccc(N)[nH+]1	224.1
cyclopropyl	CC(C)c1nccc(C2CC2)n1	CC(C)c1nccc(C2CC2)[nH+]1	224.9
ethyl	CCc1ccnc(C(C)C)n1	CCc1ccnc(C(C)C)[nH+]1	225.0
hydroxymethyl	CC(C)c1nccc(CO)n1	CC(C)c1nccc(CO)[nH+]1	225.5
isopropyl	CC(C)c1ccnc(C(C)C)n1	CC(C)c1ccnc(C(C)C)[nH+]1	225.7
tert-butyl	CC(C)c1nccc(C(C)(C)C)n1	CC(C)c1nccc(C(C)(C)C)[nH+]1	226.9
acetamido	CC(=O)Nc1ccnc(C(C)C)n1	CC(=O)Nc1ccnc(C(C)C)[nH+]1	227.0
phenyl	CC(C)c1nccc(-c2ccccc2)n1	CC(C)c1nccc(-c2ccccc2)[nH+]1	227.0
benzyl	CC(C)c1nccc(Cc2ccccc2)n1	CC(C)c1nccc(Cc2ccccc2)[nH+]1	230.0
dimethylamino	CC(C)c1nccc(N(C)C)n1	CC(C)c1nccc(N(C)C)[nH+]1	230.4
aminomethyl	CC(C)c1nccc(CN)n1	CC(C)c1nccc(CN)[nH+]1	231.4